# Computed reaction thermochemistry (isolated molecules, 298.15 K, machine-learned potential, ±0.7 kcal/mol)

reaction	type	reaction enthalpy (kcal/mol)	ΔG (kcal/mol)
CC(=O)Oc1nc(C#N)cs1 + chlorine (ClCl) -> CC(=O)Oc1nc(C#N)c(Cl)s1 + hydrogen chloride (Cl)	chlorination of the aromatic ring	-23.3	-22.9